Calculated tautomers (gas phase, 298.15 K, from a machine-learned potential, ±0.6 kcal/mol)

tautomer A: tautomer B, ΔH (A to B) (kcal/mol), ΔG (A to B) (kcal/mol)
- C[Si](C)(C)CC(=O)Br: C[Si](C)(C)C=C(O)Br, 20.1, 19.5
- NC(=O)c1cccc(C(=O)NCCl)c1: N=C(O)c1cccc(C(=O)NCCl)c1, 12.1, 12.4
- NC(=O)c1cccc(C(=O)NCCl)c1: N=C(O)c1cccc(C(O)=NCCl)c1, 23.7, 24.2
- NC(=O)c1cccc(C(=O)NCCl)c1: NC(=O)c1cccc(C(O)=NCCl)c1, 12.0, 12.2